**Bond dissociation enthalpies (computed, gas phase, 298.15 K, ±0.5 kcal/mol)**

CCNC(=O)OCC

bond	radicals formed	bond dissociation enthalpy (kcal/mol)
C-C	[CH3] (methyl radical) + [CH2]NC(=O)OCC	84.0
C-N	[CH2]C (ethyl radical) + CCOC([NH])=O	95.8
C-N	CC[NH] + CCO[C]=O	101.3
C-O	CCN[C]=O + CC[O]	99.4
C-O	CCNC([O])=O + [CH2]C (ethyl radical)	89.3
C-C	[CH2]OC(=O)NCC + [CH3] (methyl radical)	89.9
C-H	[CH2]CNC(=O)OCC + [H] (hydrogen atom)	102.4
C-H	C[CH]NC(=O)OCC + [H] (hydrogen atom)	94.4
N-H	CC[N]C(=O)OCC + [H] (hydrogen atom)	107.3
C-H	C[CH]OC(=O)NCC + [H] (hydrogen atom)	97.6
C-H	[CH2]COC(=O)NCC + [H] (hydrogen atom)	102.9

CCNC(=O)OCC#N

bond	radicals formed	bond dissociation enthalpy (kcal/mol)
C-C	[CH3] (methyl radical) + [CH2]NC(=O)OCC#N	84.9
C-N	[CH2]C (ethyl radical) + N#CCOC([NH])=O	97.9
C-N	CC[NH] + N#CCO[C]=O	104.6
C-O	CCN[C]=O + N#CC[O]	100.3
C-O	CCNC([O])=O + [CH2]C#N	77.1
C-C	[CH2]OC(=O)NCC + [C]#N	114.7
C-H	[CH2]CNC(=O)OCC#N + [H] (hydrogen atom)	102.6
C-H	C[CH]NC(=O)OCC#N + [H] (hydrogen atom)	94.1
N-H	CC[N]C(=O)OCC#N + [H] (hydrogen atom)	109.5
C-H	CCNC(=O)O[CH]C#N + [H] (hydrogen atom)	89.6

CCNC(=O)OCC(=O)O

bond	radicals formed	bond dissociation enthalpy (kcal/mol)
C-C	[CH3] (methyl radical) + [CH2]NC(=O)OCC(=O)O	84.4
C-N	[CH2]C (ethyl radical) + [NH]C(=O)OCC(=O)O	96.6
C-N	CC[NH] + O=[C]OCC(=O)O	103.7
C-O	CCN[C]=O + [O]CC(=O)O	100.5
C-O	CCNC([O])=O + [CH2]C(=O)O	82.9
C-C	[CH2]OC(=O)NCC + O=[C]O	89.7
C-O	CCNC(=O)OC[C]=O + [OH] (hydroxyl radical)	108.8
C-H	[CH2]CNC(=O)OCC(=O)O + [H] (hydrogen atom)	102.2
C-H	C[CH]NC(=O)OCC(=O)O + [H] (hydrogen atom)	94.5
N-H	CC[N]C(=O)OCC(=O)O + [H] (hydrogen atom)	107.4
C-H	CCNC(=O)O[CH]C(=O)O + [H] (hydrogen atom)	91.4
O-H	CCNC(=O)OCC([O])=O + [H] (hydrogen atom)	110.8

CCNC(=O)OCC(=O)OC

bond	radicals formed	bond dissociation enthalpy (kcal/mol)
C-C	[CH3] (methyl radical) + [CH2]NC(=O)OCC(=O)OC	84.6
C-N	[CH2]C (ethyl radical) + COC(=O)COC([NH])=O	96.7
C-N	CC[NH] + COC(=O)CO[C]=O	103.8
C-O	CCN[C]=O + COC(=O)C[O]	101.6
C-O	CCNC([O])=O + [CH2]C(=O)OC	83.5
C-C	[CH2]OC(=O)NCC + CO[C]=O	91.1
C-O	CCNC(=O)OC[C]=O + C[O] (methoxy radical)	100.4
C-O	CCNC(=O)OCC([O])=O + [CH3] (methyl radical)	89.4
C-H	[CH2]CNC(=O)OCC(=O)OC + [H] (hydrogen atom)	102.4
C-H	C[CH]NC(=O)OCC(=O)OC + [H] (hydrogen atom)	94.0
N-H	CC[N]C(=O)OCC(=O)OC + [H] (hydrogen atom)	107.6
C-H	CCNC(=O)O[CH]C(=O)OC + [H] (hydrogen atom)	92.1
C-H	[CH2]OC(=O)COC(=O)NCC + [H] (hydrogen atom)	99.8

CCNC(=O)OCC(N)=O

bond	radicals formed	bond dissociation enthalpy (kcal/mol)
C-C	[CH3] (methyl radical) + [CH2]NC(=O)OCC(N)=O	84.6
C-N	[CH2]C (ethyl radical) + [NH]C(=O)OCC(N)=O	96.9
C-N	CC[NH] + NC(=O)CO[C]=O	103.0
C-O	CCN[C]=O + NC(=O)C[O]	98.0
C-O	CCNC([O])=O + [CH2]C(N)=O	85.3
C-C	[CH2]OC(=O)NCC + N[C]=O	86.2
C-N	CCNC(=O)OC[C]=O + [NH2] (amino radical)	100.1
C-H	[CH2]CNC(=O)OCC(N)=O + [H] (hydrogen atom)	102.4
C-H	C[CH]NC(=O)OCC(N)=O + [H] (hydrogen atom)	93.8
N-H	CC[N]C(=O)OCC(N)=O + [H] (hydrogen atom)	108.2
C-H	CCNC(=O)O[CH]C(N)=O + [H] (hydrogen atom)	92.7
N-H	CCNC(=O)OCC([NH])=O + [H] (hydrogen atom)	114.9

CCNC(=O)OCC1CC1

bond	radicals formed	bond dissociation enthalpy (kcal/mol)
C-C	[CH3] (methyl radical) + [CH2]NC(=O)OCC1CC1	84.0
C-N	[CH2]C (ethyl radical) + [NH]C(=O)OCC1CC1	96.1
C-N	CC[NH] + O=[C]OCC1CC1	101.4
C-O	CCN[C]=O + [O]CC1CC1	99.3
C-O	CCNC([O])=O + [CH2]C1CC1	87.0
C-C	[CH2]OC(=O)NCC + [CH]1CC1	98.7
C-H	[CH2]CNC(=O)OCC1CC1 + [H] (hydrogen atom)	102.4
C-H	C[CH]NC(=O)OCC1CC1 + [H] (hydrogen atom)	93.6
N-H	CC[N]C(=O)OCC1CC1 + [H] (hydrogen atom)	108.3
C-H	CCNC(=O)O[CH]C1CC1 + [H] (hydrogen atom)	96.6
C-H	CCNC(=O)OC[C]1CC1 + [H] (hydrogen atom)	107.2
C-H	CCNC(=O)OCC1[CH]C1 + [H] (hydrogen atom)	109.0